Calculated enthalpies of isomers (isolated molecules, 298.15 K):

C5H9FN2O2 (±0.5 kcal/mol):

isomer	relative enthalpy (kcal/mol)
CC(=O)CNC(=O)NCF	0.0
CC(=O)NCN(C=O)CF	0.3
NC(=O)CN(C=O)CCF	2.1
O=[N+]([O-])[C@H]1CCC[C@@H](F)N1	67.2

C14H22N2O3S2 (±0.9 kcal/mol):

isomer	relative enthalpy (kcal/mol)
NC[C@]1(C[C@H](O)Cc2ccccc2)C[C@@H](S(N)(=O)=O)CS1	0.0
Cc1cc(C[C@H](O)S(=O)(=O)N[C@H]2CC[C@H](C)N2)ccc1S	1.3
CC(C)[C@H](C)O[C@@H]1CS[C@@H](S(=O)(=O)Nc2ccccc2)N1	15.3

C12H21N5O (±0.3 kcal/mol):

isomer	relative enthalpy (kcal/mol)
CN(CCO[C@H]1CN[C@@H]1N(C)C)c1cccnn1	0.0
CN(CCO[C@H]1CN[C@H]1N(C)C)c1cccnn1	3.1